Bond dissociation enthalpy by substituent, calculated (isolated molecules, 298.15 K, ±1.8 kJ/mol):

{"substituent": "methoxy", "molecule": "COC(C)CCN", "product": "[CH2]C(CCN)OC + [H]", "bond_dissociation_enthalpy_kj_per_mol": 425.9}
{"substituent": "hydroxy", "molecule": "CC(O)CCN", "product": "[CH2]C(O)CCN + [H]", "bond_dissociation_enthalpy_kj_per_mol": 429.2}
{"substituent": "fluoro", "molecule": "CC(F)CCN", "product": "[CH2]C(F)CCN + [H]", "bond_dissociation_enthalpy_kj_per_mol": 431.1}
{"substituent": "acetoxy", "molecule": "CC(=O)OC(C)CCN", "product": "[CH2]C(CCN)OC(C)=O + [H]", "bond_dissociation_enthalpy_kj_per_mol": 430.9}
{"substituent": "amino", "molecule": "CC(N)CCN", "product": "[CH2]C(N)CCN + [H]", "bond_dissociation_enthalpy_kj_per_mol": 426.3}
{"substituent": "acetamido", "molecule": "CC(=O)NC(C)CCN", "product": "[CH2]C(CCN)NC(C)=O + [H]", "bond_dissociation_enthalpy_kj_per_mol": 430.5}
{"substituent": "vinyl", "molecule": "C=CC(C)CCN", "product": "[CH2]C(C=C)CCN + [H]", "bond_dissociation_enthalpy_kj_per_mol": 426.6}
{"substituent": "acetyl", "molecule": "CC(=O)C(C)CCN", "product": "[CH2]C(CCN)C(C)=O + [H]", "bond_dissociation_enthalpy_kj_per_mol": 424.4}
{"substituent": "methyl", "molecule": "CC(C)CCN", "product": "[CH2]C(C)CCN + [H]", "bond_dissociation_enthalpy_kj_per_mol": 425.5}
{"substituent": "methylsulfonyloxy", "molecule": "CC(CCN)OS(C)(=O)=O", "product": "[CH2]C(CCN)OS(C)(=O)=O + [H]", "bond_dissociation_enthalpy_kj_per_mol": 431.8}
{"substituent": "bromo", "molecule": "CC(Br)CCN", "product": "[CH2]C(Br)CCN + [H]", "bond_dissociation_enthalpy_kj_per_mol": 416.9}
{"substituent": "peroxycarboxy", "molecule": "CC(CCN)C(=O)OO", "product": "[CH2]C(CCN)C(=O)OO + [H]", "bond_dissociation_enthalpy_kj_per_mol": 427.6}

{"substituent": "vinyl", "molecule": "C=CCNC", "product": "C=C[CH]NC + [H]", "bond_dissociation_enthalpy_kj_per_mol": 323.8}
{"substituent": "methylthio", "molecule": "CNCSC", "product": "CN[CH]SC + [H]", "bond_dissociation_enthalpy_kj_per_mol": 373.5}
{"substituent": "methylsulfonyl", "molecule": "CNCS(C)(=O)=O", "product": "CN[CH]S(C)(=O)=O + [H]", "bond_dissociation_enthalpy_kj_per_mol": 368.3}
{"substituent": "methoxycarbonyl", "molecule": "CNCC(=O)OC", "product": "CN[CH]C(=O)OC + [H]", "bond_dissociation_enthalpy_kj_per_mol": 333.0}
{"substituent": "formyl", "molecule": "CNCC=O", "product": "CN[CH]C=O + [H]", "bond_dissociation_enthalpy_kj_per_mol": 306.4}
{"substituent": "nitro", "molecule": "CNC[N+](=O)[O-]", "product": "CN[CH][N+](=O)[O-] + [H]", "bond_dissociation_enthalpy_kj_per_mol": 351.1}
{"substituent": "acetamido", "molecule": "CNCNC(C)=O", "product": "CN[CH]NC(C)=O + [H]", "bond_dissociation_enthalpy_kj_per_mol": 376.5}
{"substituent": "chloro", "molecule": "CNCCl", "product": "CN[CH]Cl + [H]", "bond_dissociation_enthalpy_kj_per_mol": 403.7}
{"substituent": "phenyl", "molecule": "CNCc1ccccc1", "product": "CN[CH]c1ccccc1 + [H]", "bond_dissociation_enthalpy_kj_per_mol": 336.5}
{"substituent": "dimethylamino", "molecule": "CNCN(C)C", "product": "CN[CH]N(C)C + [H]", "bond_dissociation_enthalpy_kj_per_mol": 383.0}
{"substituent": "hydroxy", "molecule": "CNCO", "product": "CN[CH]O + [H]", "bond_dissociation_enthalpy_kj_per_mol": 394.9}
{"substituent": "fluoro", "molecule": "CNCF", "product": "CN[CH]F + [H]", "bond_dissociation_enthalpy_kj_per_mol": 415.2}

{"substituent": "benzyl", "molecule": "CC(=O)OCCCc1ccccc1", "product": "C[C]=O + [O]CCCc1ccccc1", "bond_dissociation_enthalpy_kj_per_mol": 418.4}
{"substituent": "bromo", "molecule": "CC(=O)OCCBr", "product": "C[C]=O + [O]CCBr", "bond_dissociation_enthalpy_kj_per_mol": 416.7}
{"substituent": "2-oxopropyl", "molecule": "CC(=O)CCCOC(C)=O", "product": "CC(=O)CCC[O] + C[C]=O", "bond_dissociation_enthalpy_kj_per_mol": 419.6}
{"substituent": "ethynyl", "molecule": "C#CCCOC(C)=O", "product": "C#CCC[O] + C[C]=O", "bond_dissociation_enthalpy_kj_per_mol": 416.3}
{"substituent": "chloro", "molecule": "CC(=O)OCCCl", "product": "C[C]=O + [O]CCCl", "bond_dissociation_enthalpy_kj_per_mol": 416.8}
{"substituent": "carbamoyl", "molecule": "CC(=O)OCCC(N)=O", "product": "C[C]=O + NC(=O)CC[O]", "bond_dissociation_enthalpy_kj_per_mol": 416.5}
{"substituent": "carboxymethyl", "molecule": "CC(=O)OCCCC(=O)O", "product": "C[C]=O + [O]CCCC(=O)O", "bond_dissociation_enthalpy_kj_per_mol": 416.1}
{"substituent": "methoxymethyl", "molecule": "COCCCOC(C)=O", "product": "COCCC[O] + C[C]=O", "bond_dissociation_enthalpy_kj_per_mol": 416.8}
{"substituent": "2-thienyl", "molecule": "CC(=O)OCCc1cccs1", "product": "C[C]=O + [O]CCc1cccs1", "bond_dissociation_enthalpy_kj_per_mol": 418.2}
{"substituent": "trimethylsilyl", "molecule": "CC(=O)OCC[Si](C)(C)C", "product": "C[C]=O + C[Si](C)(C)CC[O]", "bond_dissociation_enthalpy_kj_per_mol": 421.6}
{"substituent": "oxiranyl", "molecule": "CC(=O)OCCC1CO1", "product": "C[C]=O + [O]CCC1CO1", "bond_dissociation_enthalpy_kj_per_mol": 418.0}
{"substituent": "4-fluorophenyl", "molecule": "CC(=O)OCCc1ccc(F)cc1", "product": "C[C]=O + [O]CCc1ccc(F)cc1", "bond_dissociation_enthalpy_kj_per_mol": 419.4}